Enthalpies of isomers, calculated (isolated molecules, 298.15 K)

**C12H16O (±0.01 eV)**

| isomer | relative enthalpy (eV) |
| --- | --- |
| O[C@@H]1CCC[C@H](c2ccccc2)C1 | 0.000 |
| O[C@@H]1CCC[C@@H](c2ccccc2)C1 | 0.015 |

**C20H26O (±0.04 eV)**

| isomer | relative enthalpy (eV) |
| --- | --- |
| O=C(c1ccccc1)[C@@H]1C[C@H]2CCCC[C@@]23CCCC[C@@H]13 | 0.000 |
| CCOc1cccc2c(CCC3CCCCC3)cccc12 | 0.279 |

**C15H26O4 (±0.013 eV)**

| isomer | relative enthalpy (eV) |
| --- | --- |
| CO[C@@]1(C(=O)[C@@H]2CCCCCO2)CCCCCCO1 | 0.000 |
| CO[C@@]1(C(=O)[C@H]2CCCCCO2)CCCCCCO1 | 0.084 |

**C4H7ClO (±0.007 eV)**

| isomer | relative enthalpy (eV) |
| --- | --- |
| OCC/C=C/Cl | 0.000 |
| OCC/C=C\Cl | 0.003 |